Computed bond lengths and angles (isolated molecules, atoms numbered as in the SMILES, hydrogens last)

FC(F)[C@@H]1CC[C@H]2CCC[C@H]2N1

bond	length (Å)
F1-C2	1.364
C2-F3	1.358
C2-C4	1.508
C4-C5	1.522
C5-C6	1.523
C6-C7	1.526
C7-C8	1.526
C8-C9	1.545
C9-C10	1.545
C10-C11	1.543
C11-N12	1.458
N12-C4	1.454
C11-C7	1.530
C2-H13	1.089
C4-H14	1.100
C5-H15	1.094
C5-H16	1.089
C6-H17	1.094
C6-H18	1.091
C7-H19	1.092
C8-H20	1.090
C8-H21	1.091
C9-H22	1.089
C9-H23	1.088
C10-H24	1.090
C10-H25	1.089
C11-H26	1.093
N12-H27	1.012

angle	value (degrees)
F1-C2-F3	106.7
F1-C2-C4	109.9
F3-C2-C4	110.4
C2-C4-C5	110.6
C2-C4-N12	107.0
C5-C4-N12	109.7
C4-C5-C6	110.1
C5-C6-C7	110.9
C6-C7-C8	112.5
C6-C7-C11	110.5
C8-C7-C11	102.1
C7-C8-C9	104.9
C8-C9-C10	105.7
C9-C10-C11	105.4

COCCC(=O)[C@@H](O)CCl

bond	length (Å)
C1-O2	1.413
O2-C3	1.415
C3-C4	1.521
C4-C5	1.514
C5=O6	1.211
C5-C7	1.534
C7-O8	1.399
C7-C9	1.518
C9-Cl10	1.789
C1-H11	1.093
C1-H12	1.092
C1-H13	1.085
C3-H14	1.095
C3-H15	1.094
C4-H16	1.088
C4-H17	1.089
C7-H18	1.095
O8-H19	0.970
C9-H20	1.085
C9-H21	1.085

angle	value (degrees)
C1-O2-C3	112.0
O2-C3-C4	109.0
C3-C4-C5	111.2
C4-C5-O6	121.2
C4-C5-C7	119.4
O6-C5-C7	119.4
C5-C7-O8	114.3
C5-C7-C9	110.4
O8-C7-C9	113.3
C7-C9-Cl10	111.3

CC(=O)c1cc(C)cc([C@@H](C)c2cnnnc2)c1

bond	length (Å)
C1-C2	1.507
C2=O3	1.215
C2-C4	1.497
C4:C5	1.390
C5:C6	1.397
C6-C7	1.503
C6:C8	1.389
C8:C9	1.400
C9-C10	1.517
C10-C11	1.528
C10-C12	1.509
C12:C13	1.382
C13:N14	1.336
N14:N15	1.320
N15:N16	1.325
N16:C17	1.333
C9:C18	1.386
C18:C4	1.399
C17:C12	1.387
C1-H19	1.090
C1-H20	1.085
C1-H21	1.090
C5-H22	1.082
C7-H23	1.090
C7-H24	1.089
C7-H25	1.088
C8-H26	1.085
C10-H27	1.093
C11-H28	1.089
C11-H29	1.089
C11-H30	1.090
C13-H31	1.083
C17-H32	1.083
C18-H33	1.080

angle	value (degrees)
C1-C2-O3	121.0
C1-C2-C4	118.7
O3-C2-C4	120.4
C2-C4-C5	122.1
C2-C4-C18	118.0
C5-C4-C18	119.9
C4-C5-C6	120.8
C5-C6-C7	120.7
C5-C6-C8	118.3
C7-C6-C8	121.1
C6-C8-C9	121.9
C8-C9-C10	118.4
C8-C9-C18	118.8
C10-C9-C18	122.7

O=C1O[C@@H](C2CC2)C[C@H]1O

bond	length (Å)
O1=C2	1.198
C2-O3	1.343
O3-C4	1.458
C4-C5	1.489
C5-C6	1.504
C6-C7	1.502
C4-C8	1.527
C8-C9	1.514
C9-O10	1.399
C9-C2	1.518
C7-C5	1.499
C4-H11	1.094
C5-H12	1.081
C6-H13	1.080
C6-H14	1.078
C7-H15	1.078
C7-H16	1.080
C8-H17	1.086
C8-H18	1.091
C9-H19	1.098
O10-H20	0.964

angle	value (degrees)
O1-C2-O3	124.4
O1-C2-C9	125.8
O3-C2-C9	109.8
C2-O3-C4	109.8
O3-C4-C5	109.2
O3-C4-C8	104.5
C5-C4-C8	115.3
C4-C5-C6	117.7
C4-C5-C7	119.2
C6-C5-C7	60.0
C5-C6-C7	59.8
C6-C7-C5	60.2
C4-C8-C9	101.5
C8-C9-O10	114.8